## Computed conformers (gas phase, atoms numbered as in the SMILES, hydrogens last, machine-learned potential, ±0.1 kcal/mol)

### Nc1ccc(CC(=O)C(=O)CB(O)O)cc1

| conformer | shape | relative energy (kcal/mol) |
| --- | --- | --- |
| 1 | H17-N1-C2-C3 -158°; C4-C5-C6-C7 -78°; C5-C6-C7-O8 104°; C6-C7-C9-O10 -23°; C7-C9-C11-B12 150°; hydrogen bond O14-H···O10 1.95 Å | 0.00 |
| 2 | H17-N1-C2-C3 157°; C4-C5-C6-C7 102°; C5-C6-C7-O8 106°; C6-C7-C9-O10 -25°; C7-C9-C11-B12 -139°; hydrogen bond O14-H···O10 1.98 Å | 0.10 |
| 3 | H17-N1-C2-C3 -158°; C4-C5-C6-C7 -78°; C5-C6-C7-O8 104°; C6-C7-C9-O10 -21°; C7-C9-C11-B12 130°; hydrogen bond O14-H···O10 2.02 Å | 2.41 |

### OCCOCCCl

| conformer | shape | relative energy (kcal/mol) |
| --- | --- | --- |
| 1 | H8-O1-C2-C3 53°; O1-C2-C3-O4 -62°; C2-C3-O4-C5 177°; C3-O4-C5-C6 180°; O4-C5-C6-Cl7 -179° | 0.00 |
| 2 | H8-O1-C2-C3 50°; O1-C2-C3-O4 -62°; C2-C3-O4-C5 171°; C3-O4-C5-C6 -173°; O4-C5-C6-Cl7 67° | 0.01 |
| 3 | H8-O1-C2-C3 -55°; O1-C2-C3-O4 57°; C2-C3-O4-C5 82°; C3-O4-C5-C6 -156°; O4-C5-C6-Cl7 68° | 0.65 |
| 4 | H8-O1-C2-C3 53°; O1-C2-C3-O4 -61°; C2-C3-O4-C5 175°; C3-O4-C5-C6 83°; O4-C5-C6-Cl7 178° | 0.85 |
| 5 | H8-O1-C2-C3 46°; O1-C2-C3-O4 -58°; C2-C3-O4-C5 -83°; C3-O4-C5-C6 180°; O4-C5-C6-Cl7 179° | 1.32 |

16
OCCOCCCl conformer 1, 0.00 kcal/mol
O -1.9708 1.9692 -0.1081
C -1.4664 1.4286 1.0959
C -0.0788 0.8705 0.9132
O -0.1726 -0.1780 -0.0342
C 1.0836 -0.7438 -0.3319
C 0.8440 -1.8386 -1.3433
Cl 2.3904 -2.6270 -1.7395
H -1.8858 1.2829 -0.7745
H -2.1243 0.6435 1.4786
H -1.4411 2.2398 1.8209
H 0.3104 0.4902 1.8643
H 0.5943 1.6498 0.5411
H 1.5432 -1.1609 0.5698
H 1.7623 0.0095 -0.7439
H 0.4327 -1.4384 -2.2643
H 0.1790 -2.5975 -0.9442

16
OCCOCCCl conformer 2, 0.01 kcal/mol
O 0.9204 1.3059 -2.1171
C 0.6867 1.9784 -0.8979
C 0.7322 1.0238 0.2679
O -0.3054 0.0851 0.0557
C -0.2635 -0.9981 0.9483
C -1.2950 -2.0090 0.5256
Cl -0.8782 -2.7417 -1.0452
H 0.3271 0.5493 -2.1312
H 1.4665 2.7303 -0.7923
H -0.2832 2.4845 -0.9079
H 0.5850 1.5562 1.2145
H 1.6984 0.5096 0.2946
H 0.7320 -1.4537 0.9560
H -0.4989 -0.6652 1.9675
H -2.2674 -1.5396 0.4114
H -1.3568 -2.8156 1.2500

16
OCCOCCCl conformer 3, 0.65 kcal/mol
O 1.1625 -0.7172 2.0031
C 0.2485 0.3467 1.8590
C 0.5973 1.2050 0.6608
O 0.6451 0.4183 -0.5208
C -0.6156 0.1782 -1.0996
C -0.5261 -1.0823 -1.9174
Cl -0.2934 -2.5019 -0.8596
H 1.1644 -1.1934 1.1665
H -0.7765 -0.0303 1.7772
H 0.3085 0.9475 2.7657
H 1.5982 1.6131 0.7841
H -0.1121 2.0319 0.5493
H -1.3932 0.0669 -0.3399
H -0.8934 1.0105 -1.7574
H 0.3252 -1.0444 -2.5900
H -1.4394 -1.2485 -2.4807

16
OCCOCCCl conformer 4, 0.85 kcal/mol
O -0.5383 -2.0892 -1.9909
C -1.3608 -1.4514 -1.0368
C -0.7782 -0.1305 -0.6022
O 0.4830 -0.4157 -0.0190
C 1.2199 0.7332 0.3402
C 0.7705 1.2603 1.6899
Cl 1.7634 2.6707 2.1354
H 0.3411 -2.1331 -1.6067
H -2.3281 -1.2886 -1.5085
H -1.5069 -2.0859 -0.1579
H -1.4477 0.3571 0.1137
H -0.6435 0.5256 -1.4679
H 2.2658 0.4385 0.3957
H 1.1215 1.5133 -0.4200
H 0.9022 0.5060 2.4590
H -0.2640 1.5897 1.6760

### NCNC(=O)[C@@H](N)F

| conformer | shape | relative energy (kcal/mol) |
| --- | --- | --- |
| 1 | H9-N1-C2-N3 62°; N1-C2-N3-C4 -68°; C2-N3-C4-O5 -4°; N3-C4-C6-N7 -147°; C4-C6-N7-H15 -141°; hydrogen bond N7-H···O5 2.22 Å | 0.00 |
| 2 | H9-N1-C2-N3 58°; N1-C2-N3-C4 67°; C2-N3-C4-O5 4°; N3-C4-C6-N7 -97°; C4-C6-N7-H15 -175° | 0.19 |
| 3 | H9-N1-C2-N3 -75°; N1-C2-N3-C4 74°; C2-N3-C4-O5 7°; N3-C4-C6-N7 -92°; C4-C6-N7-H15 59° | 1.54 |
| 4 | H9-N1-C2-N3 -79°; N1-C2-N3-C4 145°; C2-N3-C4-O5 -2°; N3-C4-C6-N7 155°; C4-C6-N7-H15 170° | 2.08 |

16
NCNC(=O)[C@@H](N)F conformer 1, 0.00 kcal/mol
N 2.1788 1.1403 0.9954
C 0.7950 1.4930 1.1767
N -0.1810 0.4565 0.8491
C -0.3467 0.0631 -0.4244
O 0.2310 0.5684 -1.3749
C -1.3604 -1.0638 -0.6387
N -0.9579 -1.8739 -1.7138
F -1.4336 -1.8102 0.5492
H 2.3499 0.9297 0.0215
H 2.4239 0.3250 1.5396
H 0.5813 2.3520 0.5462
H 0.6225 1.7710 2.2133
H -0.5739 -0.1241 1.5689
H -2.3589 -0.6355 -0.7472
H -1.7174 -2.1847 -2.2952
H -0.2525 -1.4070 -2.2657

16
NCNC(=O)[C@@H](N)F conformer 2, 0.19 kcal/mol
N 1.8189 -0.6362 1.9842
C 1.7727 0.2307 0.8351
N 0.7188 -0.0439 -0.1387
C -0.5739 0.1530 0.2002
O -0.9348 0.6208 1.2637
C -1.5926 -0.2065 -0.8793
N -1.9727 0.9385 -1.5947
F -1.0173 -1.2019 -1.7127
H 1.9247 -1.6027 1.7089
H 0.9571 -0.5507 2.5059
H 2.7181 0.1770 0.3012
H 1.6289 1.2485 1.1876
H 0.9053 -0.6129 -0.9459
H -2.4573 -0.6698 -0.4135
H -2.7030 0.7555 -2.2644
H -1.1929 1.4006 -2.0375

16
NCNC(=O)[C@@H](N)F conformer 3, 1.54 kcal/mol
N 0.6627 -2.1029 -1.4497
C 1.3124 -0.8622 -1.0583
N 0.3411 0.1039 -0.5964
C -0.2268 -0.0718 0.6219
O 0.1148 -0.9213 1.4212
C -1.3077 0.9464 0.9741
N -0.7461 2.0335 1.6626
F -1.9476 1.3389 -0.2277
H 0.3842 -2.6067 -0.6169
H 1.3126 -2.6915 -1.9533
H 1.8145 -0.4419 -1.9261
H 2.0387 -0.9808 -0.2535
H -0.2107 0.5970 -1.2781
H -2.0699 0.4636 1.5778
H -0.0313 2.5026 1.1267
H -1.4408 2.6933 1.9757

16
NCNC(=O)[C@@H](N)F conformer 4, 2.08 kcal/mol
N -2.0163 -1.3350 1.6103
C -1.1436 -0.1781 1.5407
N -0.1622 -0.4169 0.5063
C 0.3168 0.5577 -0.2920
O -0.0461 1.7194 -0.2598
C 1.4119 0.1001 -1.2575
N 1.4289 0.9438 -2.3676
F 2.6094 0.1341 -0.4977
H -2.7023 -1.3090 0.8685
H -2.5150 -1.3484 2.4881
H -0.6562 -0.0632 2.5095
H -1.6293 0.7644 1.2902
H 0.2417 -1.3365 0.4640
H 1.3048 -0.9427 -1.5525
H 2.2303 0.7999 -2.9602
H 1.3273 1.9102 -2.0902

### C=CO[C@@H](O)/C=C/C(F)F

| conformer | shape | relative energy (kcal/mol) |
| --- | --- | --- |
| 1 | C1-C2-O3-C4 -10°; C2-O3-C4-O5 72°; O3-C4-O5-H15 68°; O3-C4-C6-C7 -1°; C6-C7-C8-F9 123° | 0.00 |
| 2 | C1-C2-O3-C4 179°; C2-O3-C4-O5 66°; O3-C4-O5-H15 61°; O3-C4-C6-C7 -142°; C6-C7-C8-F9 -123° | 0.13 |
| 3 | C1-C2-O3-C4 179°; C2-O3-C4-O5 65°; O3-C4-O5-H15 68°; O3-C4-C6-C7 0°; C6-C7-C8-F9 126° | 0.40 |
| 4 | C1-C2-O3-C4 4°; C2-O3-C4-O5 73°; O3-C4-O5-H15 -61°; O3-C4-C6-C7 -128°; C6-C7-C8-F9 127° | 0.78 |
| 5 | C1-C2-O3-C4 2°; C2-O3-C4-O5 74°; O3-C4-O5-H15 -62°; O3-C4-C6-C7 11°; C6-C7-C8-F9 122° | 0.80 |

18
C=CO[C@@H](O)/C=C/C(F)F conformer 1, 0.00 kcal/mol
C 0.7558 0.6455 -3.1413
C 0.1903 -0.3518 -2.4653
O -0.1413 -0.3825 -1.1407
C 0.3252 0.6794 -0.3470
O -0.3432 1.8817 -0.6129
C 0.1735 0.2974 1.0938
C -0.3432 -0.8514 1.5156
C -0.5160 -1.1797 2.9593
F -1.8255 -1.4644 3.2073
F -0.1759 -0.1351 3.7539
H 0.9745 0.4871 -4.1848
H 0.9771 1.6060 -2.7060
H -0.0737 -1.2890 -2.9320
H 1.3717 0.8743 -0.5914
H -1.2494 1.7875 -0.3052
H 0.4910 1.0513 1.8016
H -0.6598 -1.6137 0.8179
H 0.0689 -2.0424 3.2775

18
C=CO[C@@H](O)/C=C/C(F)F conformer 2, 0.13 kcal/mol
C -2.4320 -1.4178 -2.5359
C -2.1316 -0.7146 -1.4510
O -0.8332 -0.5172 -1.0640
C -0.6899 0.2634 0.1033
O -1.2081 -0.3750 1.2275
C 0.7722 0.5808 0.2038
C 1.4376 0.6092 1.3534
C 2.8840 0.9441 1.4059
F 3.5752 -0.0650 2.0015
F 3.0799 2.0510 2.1720
H -3.4660 -1.5464 -2.8102
H -1.6633 -1.8648 -3.1473
H -2.8797 -0.2697 -0.8076
H -1.2764 1.1806 0.0031
H -0.7149 -1.1921 1.3521
H 1.2669 0.8056 -0.7330
H 0.9556 0.4018 2.2999
H 3.3236 1.1261 0.4265

18
C=CO[C@@H](O)/C=C/C(F)F conformer 3, 0.40 kcal/mol
C -1.4154 -0.4875 -3.0924
C -1.6436 -0.3712 -1.7895
O -0.6184 -0.2012 -0.8999
C -1.0279 -0.0715 0.4389
O -1.6212 -1.2460 0.9204
C 0.1590 0.3140 1.2661
C 1.3812 0.5005 0.7796
C 2.5471 0.8550 1.6385
F 3.5548 -0.0371 1.4281
F 2.2314 0.8008 2.9561
H -2.2472 -0.6178 -3.7643
H -0.4136 -0.4585 -3.4924
H -2.6337 -0.4156 -1.3552
H -1.8123 0.6854 0.5125
H -0.9362 -1.9198 0.9714
H -0.0333 0.4099 2.3263
H 1.5840 0.4118 -0.2781
H 2.9454 1.8487 1.4341

18
C=CO[C@@H](O)/C=C/C(F)F conformer 4, 0.78 kcal/mol
C -0.6645 -0.5879 -3.1812
C -0.5150 -1.4908 -2.2093
O -0.1754 -1.2842 -0.9121
C -0.0314 0.0709 -0.5139
O -1.2623 0.7134 -0.4141
C 0.6391 0.0518 0.8200
C 0.1665 0.6925 1.8816
C 0.8437 0.6675 3.2084
F 1.0317 1.9430 3.6499
F 2.0662 0.0845 3.1347
H -0.9284 -0.9403 -4.1647
H -0.5094 0.4734 -3.0572
H -0.6670 -2.5443 -2.3911
H 0.6127 0.5678 -1.2484
H -1.6800 0.7041 -1.2792
H 1.5563 -0.5176 0.8729
H -0.7548 1.2550 1.8313
H 0.2721 0.1411 3.9724

### C=C[C@@H](CC(=O)O)S/C=C/NC(C)=O

| conformer | shape | relative energy (kcal/mol) |
| --- | --- | --- |
| 1 | C1-C2-C3-C4 125°; C2-C3-C4-C5 -174°; C3-C4-C5-O6 -136°; C4-C5-O7-H21 -163°; C2-C3-S8-C9 -179°; hydrogen bond O7-H···O14 1.96 Å | 0.00 |
| 2 | C1-C2-C3-C4 -12°; C2-C3-C4-C5 -175°; C3-C4-C5-O6 56°; C4-C5-O7-H21 179°; C2-C3-S8-C9 -71° | 0.96 |
| 3 | C1-C2-C3-C4 -16°; C2-C3-C4-C5 -66°; C3-C4-C5-O6 -34°; C4-C5-O7-H21 178°; C2-C3-S8-C9 -69° | 1.93 |
| 4 | C1-C2-C3-C4 117°; C2-C3-C4-C5 72°; C3-C4-C5-O6 125°; C4-C5-O7-H21 161°; C2-C3-S8-C9 -70°; hydrogen bond O7-H···O14 1.88 Å | 2.03 |
| 5 | C1-C2-C3-C4 132°; C2-C3-C4-C5 -177°; C3-C4-C5-O6 -130°; C4-C5-O7-H21 -180°; C2-C3-S8-C9 73° | 2.60 |

### O=CC[C@@H]([SiH3])CC1CC1

| conformer | shape | relative energy (kcal/mol) |
| --- | --- | --- |
| 1 | O1-C2-C3-C4 -8°; C2-C3-C4-Si5 168°; C3-C4-C6-C7 -53°; C4-C6-C7-C8 93° | 0.00 |
| 2 | O1-C2-C3-C4 8°; C2-C3-C4-Si5 74°; C3-C4-C6-C7 62°; C4-C6-C7-C8 -165° | 0.37 |
| 3 | O1-C2-C3-C4 6°; C2-C3-C4-Si5 75°; C3-C4-C6-C7 66°; C4-C6-C7-C8 79° | 0.51 |
| 4 | O1-C2-C3-C4 120°; C2-C3-C4-Si5 169°; C3-C4-C6-C7 167°; C4-C6-C7-C8 -152° | 0.52 |
| 5 | O1-C2-C3-C4 136°; C2-C3-C4-Si5 160°; C3-C4-C6-C7 59°; C4-C6-C7-C8 145° | 0.57 |